Proton affinities (calculated, gas phase, 298.15 K, ±2 kJ/mol):

CC(C)(C)c1cc(CCc2ccc(NN)cc2)ncc1C=O

| ion formed | atom | proton affinity (kJ/mol) |
| --- | --- | --- |
| CC(C)(C)c1cc(CCc2ccc(NN)cc2)[nH+]cc1C=O | N | 980.2 |
| CC(C)(C)c1cc(CCc2ccc([NH2+]N)cc2)ncc1C=O | N | 896.4 |
| CC(C)(C)c1cc(CCc2ccc(N[NH3+])cc2)ncc1C=O | N | 878.1 |
| CC(C)(C)c1cc(CCc2ccc(NN)cc2)ncc1C=[OH+] | O | 865.2 |

CC(C)(C)c1cc(O)co1

| ion formed | atom | proton affinity (kJ/mol) |
| --- | --- | --- |
| CC(C)(C)c1cc([OH2+])co1 | O | 742.0 |

CC(C)(C)c1cc(S(N)(=O)=O)ccn1

| ion formed | atom | proton affinity (kJ/mol) |
| --- | --- | --- |
| CC(C)(C)c1cc(S(N)(=O)=O)cc[nH+]1 | N | 938.1 |
| CC(C)(C)c1cc(S(N)(=O)=[OH+])ccn1 | O | 801.1 |

CC(C)(C)c1cc(S)c(S)nc1C(=O)Nc1nnc(OCCl)o1

| ion formed | atom | proton affinity (kJ/mol) |
| --- | --- | --- |
| CC(C)(C)c1cc(S)c(S)nc1C(=O)Nc1[nH+]nc(OCCl)o1 | N | 958.8 |
| CC(C)(C)c1cc(S)c(S)[nH+]c1C(=O)Nc1nnc(OCCl)o1 | N | 921.7 |
| CC(C)(C)c1cc(S)c(S)nc1C(=[OH+])Nc1nnc(OCCl)o1 | O | 917.9 |
| CC(C)(C)c1cc(S)c(S)nc1C(=O)Nc1n[nH+]c(OCCl)o1 | N | 913.0 |
| CC(C)(C)c1cc(S)c([SH2+])nc1C(=O)Nc1nnc(OCCl)o1 | S | 796.5 |
| CC(C)(C)c1cc([SH2+])c(S)nc1C(=O)Nc1nnc(OCCl)o1 | S | 775.4 |
| CC(C)(C)c1cc(S)c(S)nc1C(=O)Nc1nnc([OH+]CCl)o1 | O | 688.0 |

CC(C)(C)c1cc[nH]c1[Si](C)(C)CN

| ion formed | atom | proton affinity (kJ/mol) |
| --- | --- | --- |
| CC(C)(C)c1cc[nH]c1[Si](C)(C)C[NH3+] | N | 953.8 |